Calculated reaction enthalpies from bond strengths (isolated molecules, 298.15 K, bond dissociation enthalpies in kcal/mol, ±0.5 kcal/mol):

NCC1C=CCCC1 + hydrogen bromide, Br → BrCC1C=CCCC1 + ammonia, N; broken C-N in NCC1C=CCCC1 86.1, Br-H in hydrogen bromide, Br 87.2; formed C-Br in BrCC1C=CCCC1 72.1, N-H in ammonia, N 107.2; ΔH 173.3 - 179.3 = -6.0 kcal/mol